Conformers (calculated, isolated molecules, atoms numbered as in the SMILES, hydrogens last, from a machine-learned potential, ±0.1 kcal/mol)

CN(C(=O)N[C@]12OCC[C@@]1(NN)[C@H](N(C)C)C[C@@H]2P(C)C)C1CC1

conformer	shape	energy above the lowest (kcal/mol)
1	C1-N2-C3-O4 -15°; N2-C3-N5-C6 -166°; C3-N5-C6-O7 50°; C9-C10-N11-N12 -178°; C10-N11-N12-H34 -74°; hydrogen bond N11-H···O4 2.09 Å	0.00
2	C1-N2-C3-O4 18°; N2-C3-N5-C6 -176°; C3-N5-C6-O7 -55°; C9-C10-N11-N12 59°; C10-N11-N12-H34 -158°	2.63
3	C1-N2-C3-O4 14°; N2-C3-N5-C6 161°; C3-N5-C6-O7 -164°; C9-C10-N11-N12 -52°; C10-N11-N12-H34 87°; hydrogen bond N11-H···O4 2.15 Å	5.88
4	C1-N2-C3-O4 160°; N2-C3-N5-C6 169°; C3-N5-C6-O7 -57°; C9-C10-N11-N12 -63°; C10-N11-N12-H34 -101°	8.86
5	C1-N2-C3-O4 179°; N2-C3-N5-C6 180°; C3-N5-C6-O7 44°; C9-C10-N11-N12 58°; C10-N11-N12-H34 -152°	11.82

CN(C)[C@H]1C[C@H](P(C)C)CO1

conformer	shape	energy above the lowest (kcal/mol)
1	C1-N2-C4-C5 176°; C5-C6-P7-C8 172°	0.00
2	C1-N2-C4-C5 71°; C5-C6-P7-C8 72°	1.14
3	C1-N2-C4-C5 -59°; C5-C6-P7-C8 53°	1.44
4	C1-N2-C4-C5 -68°; C5-C6-P7-C8 78°	1.58
5	C1-N2-C4-C5 176°; C5-C6-P7-C8 -72°	1.64

CN(C)[C@H]1C[C@H](S)[C@H]2[C@@H](F)[C@H](Br)N[C@]2(CCO)CO1

conformer	shape	energy above the lowest (kcal/mol)
1	C1-N2-C4-C5 174°; C5-C6-S7-H30 -59°; N13-C14-C15-C16 -45°; C14-C15-C16-O17 80°; C15-C16-O17-H39 -46°; hydrogen bond O17-H···N13 2.10 Å	0.00
2	C1-N2-C4-C5 175°; C5-C6-S7-H30 172°; N13-C14-C15-C16 -71°; C14-C15-C16-O17 60°; C15-C16-O17-H39 -180°; hydrogen bond N13-H···O17 2.06 Å	2.26
3	C1-N2-C4-C5 -61°; C5-C6-S7-H30 61°; N13-C14-C15-C16 -71°; C14-C15-C16-O17 169°; C15-C16-O17-H39 63°	2.51
4	C1-N2-C4-C5 -167°; C5-C6-S7-H30 64°; N13-C14-C15-C16 -68°; C14-C15-C16-O17 59°; C15-C16-O17-H39 76°; hydrogen bond N13-H···O17 2.17 Å	2.63
5	C1-N2-C4-C5 170°; C5-C6-S7-H30 172°; N13-C14-C15-C16 -61°; C14-C15-C16-O17 -65°; C15-C16-O17-H39 -18°; hydrogen bond O17-H···O19 2.02 Å	4.47

CN(C)[C@H]1C[C@H](S)[C@H]2[C@@H](F)[C@H](Br)N[C@@]2(CCO)CO1

conformer	shape	energy above the lowest (kcal/mol)
1	C1-N2-C4-C5 165°; C5-C6-S7-H30 66°; N13-C14-C15-C16 75°; C14-C15-C16-O17 -56°; C15-C16-O17-H39 -178°; hydrogen bond N13-H···O17 2.11 Å	0.00
2	C1-N2-C4-C5 173°; C5-C6-S7-H30 153°; N13-C14-C15-C16 166°; C14-C15-C16-O17 65°; C15-C16-O17-H39 -80°; hydrogen bond N13-H···O19 2.19 Å	2.17
3	C1-N2-C4-C5 170°; C5-C6-S7-H30 57°; N13-C14-C15-C16 -54°; C14-C15-C16-O17 -74°; C15-C16-O17-H39 -71°	2.23
4	C1-N2-C4-C5 54°; C5-C6-S7-H30 169°; N13-C14-C15-C16 62°; C14-C15-C16-O17 -172°; C15-C16-O17-H39 67°	4.46
5	C1-N2-C4-C5 54°; C5-C6-S7-H30 49°; N13-C14-C15-C16 62°; C14-C15-C16-O17 -172°; C15-C16-O17-H39 -62°	5.24

CN(C)[C@H]1C[C@H](S)[C@@H]2[C@H](F)[C@@H](Br)N[C@]2(CCO)CO1

conformer	shape	energy above the lowest (kcal/mol)
1	C1-N2-C4-C5 -59°; C5-C6-S7-H30 -50°; N13-C14-C15-C16 48°; C14-C15-C16-O17 -71°; C15-C16-O17-H39 117°	0.00
2	C1-N2-C4-C5 -62°; C5-C6-S7-H30 160°; N13-C14-C15-C16 -177°; C14-C15-C16-O17 76°; C15-C16-O17-H39 -75°; hydrogen bond O17-H···O19 1.84 Å	4.29
3	C1-N2-C4-C5 175°; C5-C6-S7-H30 162°; N13-C14-C15-C16 -164°; C14-C15-C16-O17 -58°; C15-C16-O17-H39 87°; hydrogen bond O17-H···O19 2.05 Å	6.74
4	C1-N2-C4-C5 76°; C5-C6-S7-H30 160°; N13-C14-C15-C16 -176°; C14-C15-C16-O17 77°; C15-C16-O17-H39 -76°; hydrogen bond O17-H···O19 1.86 Å	7.68
5	C1-N2-C4-C5 169°; C5-C6-S7-H30 145°; N13-C14-C15-C16 61°; C14-C15-C16-O17 -176°; C15-C16-O17-H39 68°	8.61

CN(C)[C@H]1C[C@H](S)[C@@H]2[C@@H](F)[C@H](Br)N[C@@]2(CCO)CO1

conformer	shape	energy above the lowest (kcal/mol)
1	C1-N2-C4-C5 173°; C5-C6-S7-H30 73°; N13-C14-C15-C16 61°; C14-C15-C16-O17 -57°; C15-C16-O17-H39 -57°; hydrogen bond N13-H···O17 2.14 Å	0.00
2	C1-N2-C4-C5 175°; C5-C6-S7-H30 -54°; N13-C14-C15-C16 44°; C14-C15-C16-O17 46°; C15-C16-O17-H39 178°	2.87
3	C1-N2-C4-C5 175°; C5-C6-S7-H30 74°; N13-C14-C15-C16 71°; C14-C15-C16-O17 -42°; C15-C16-O17-H39 -172°; hydrogen bond N13-H···O17 2.06 Å	2.95
4	C1-N2-C4-C5 173°; C5-C6-S7-H30 73°; N13-C14-C15-C16 53°; C14-C15-C16-O17 172°; C15-C16-O17-H39 71°	5.23
5	C1-N2-C4-C5 173°; C5-C6-S7-H30 72°; N13-C14-C15-C16 52°; C14-C15-C16-O17 174°; C15-C16-O17-H39 -59°	6.04